## Computed conformers of Nc1ccc(C(O)(O)CCc2ccccc2)cc1 (isolated molecules, atoms numbered as in the SMILES, hydrogens last, machine-learned potential, ±0.004 eV)

conformer: shape, relative energy (eV)
1: H19-N1-C2-C3 -156°; C4-C5-C6-O7 -23°; C5-C6-O7-H23 174°; C5-C6-O8-H24 56°; C5-C6-C9-C10 168°, 0.000
2: H19-N1-C2-C3 156°; C4-C5-C6-O7 3°; C5-C6-O7-H23 173°; C5-C6-O8-H24 -48°; C5-C6-C9-C10 58°, 0.016
3: H19-N1-C2-C3 156°; C4-C5-C6-O7 138°; C5-C6-O7-H23 -54°; C5-C6-O8-H24 178°; C5-C6-C9-C10 58°, 0.021
4: H19-N1-C2-C3 156°; C4-C5-C6-O7 -148°; C5-C6-O7-H23 -176°; C5-C6-O8-H24 -57°; C5-C6-C9-C10 -62°, 0.023
5: H19-N1-C2-C3 156°; C4-C5-C6-O7 139°; C5-C6-O7-H23 -58°; C5-C6-O8-H24 -165°; C5-C6-C9-C10 61°, 0.043